Conformers (calculated, gas phase, atoms numbered as in the SMILES, hydrogens last, from a machine-learned potential, ±0.4 kJ/mol)

N#CCC(=O)CCC(=O)[C@@H]1CO1:

conformer: shape | ΔE (kJ/mol)
1: C2-C3-C4-O5 146°; C3-C4-C6-C7 -161°; C4-C6-C7-C8 63°; C6-C7-C8-O9 18°; C7-C8-C10-C11 56° | 0.00
2: C2-C3-C4-O5 -138°; C3-C4-C6-C7 142°; C4-C6-C7-C8 -64°; C6-C7-C8-O9 6°; C7-C8-C10-C11 57° | 3.17
3: C2-C3-C4-O5 11°; C3-C4-C6-C7 -147°; C4-C6-C7-C8 62°; C6-C7-C8-O9 9°; C7-C8-C10-C11 55° | 4.51

N#CCC(=O)CCC(=O)CN:

1: C2-C3-C4-O5 -139°; C3-C4-C6-C7 145°; C4-C6-C7-C8 -63°; C6-C7-C8-O9 1°; C7-C8-C10-N11 180° | 0.00
2: C2-C3-C4-O5 -141°; C3-C4-C6-C7 148°; C4-C6-C7-C8 -62°; C6-C7-C8-O9 -5°; C7-C8-C10-N11 164° | 2.73
3: C2-C3-C4-O5 -7°; C3-C4-C6-C7 141°; C4-C6-C7-C8 -63°; C6-C7-C8-O9 -1°; C7-C8-C10-N11 179° | 4.87

N#CCC(=O)CCC(=O)CO:

1: C2-C3-C4-O5 144°; C3-C4-C6-C7 -158°; C4-C6-C7-C8 63°; C6-C7-C8-O9 10°; C7-C8-C10-O11 -175°; hydrogen bond O11-H···O9 2.05 Å | 0.00
2: C2-C3-C4-O5 -144°; C3-C4-C6-C7 164°; C4-C6-C7-C8 -64°; C6-C7-C8-O9 -15°; C7-C8-C10-O11 174°; hydrogen bond O11-H···O9 2.05 Å | 0.02
3: C2-C3-C4-O5 -143°; C3-C4-C6-C7 155°; C4-C6-C7-C8 -65°; C6-C7-C8-O9 -4°; C7-C8-C10-O11 178°; hydrogen bond O11-H···O9 2.04 Å | 0.05
4: C2-C3-C4-O5 -140°; C3-C4-C6-C7 146°; C4-C6-C7-C8 -64°; C6-C7-C8-O9 1°; C7-C8-C10-O11 178°; hydrogen bond O11-H···O9 2.05 Å | 0.09
5: C2-C3-C4-O5 11°; C3-C4-C6-C7 -147°; C4-C6-C7-C8 63°; C6-C7-C8-O9 5°; C7-C8-C10-O11 -176°; hydrogen bond O11-H···O9 2.05 Å | 5.47

N#CCC(=O)CCC(=O)OC(F)(F)F:

1: C2-C3-C4-O5 145°; C3-C4-C6-C7 -159°; C4-C6-C7-C8 65°; C6-C7-C8-O9 5°; C7-C8-O10-C11 -179° | 0.00
2: C2-C3-C4-O5 -12°; C3-C4-C6-C7 152°; C4-C6-C7-C8 -66°; C6-C7-C8-O9 -4°; C7-C8-O10-C11 179° | 6.24
3: C2-C3-C4-O5 138°; C3-C4-C6-C7 180°; C4-C6-C7-C8 169°; C6-C7-C8-O9 -12°; C7-C8-O10-C11 178° | 8.54

N#CCC(=O)CCC(=O)[SiH3]:

1: C2-C3-C4-O5 138°; C3-C4-C6-C7 -142°; C4-C6-C7-C8 63°; C6-C7-C8-O9 -3° | 0.00
2: C2-C3-C4-O5 138°; C3-C4-C6-C7 -145°; C4-C6-C7-C8 64°; C6-C7-C8-O9 -2° | 0.06
3: C2-C3-C4-O5 -8°; C3-C4-C6-C7 140°; C4-C6-C7-C8 -64°; C6-C7-C8-O9 0° | 5.09

N#CCC(=O)CCC(=O)c1cccs1:

1: C2-C3-C4-O5 -137°; C3-C4-C6-C7 140°; C4-C6-C7-C8 -63°; C6-C7-C8-O9 3°; C7-C8-C10-C11 -1° | 0.00
2: C2-C3-C4-O5 137°; C3-C4-C6-C7 -141°; C4-C6-C7-C8 64°; C6-C7-C8-O9 -3°; C7-C8-C10-C11 179° | 3.13
3: C2-C3-C4-O5 -8°; C3-C4-C6-C7 138°; C4-C6-C7-C8 -65°; C6-C7-C8-O9 1°; C7-C8-C10-C11 -2° | 4.96